Computed isomers (gas phase, 298.15 K, ±1.1 kJ/mol)

**C12H23F3N4O**

isomer: ΔH relative to the lowest isomer listed (kJ/mol)
CC(C)NC(=O)[C@]1(F)[C@H](C(F)F)NCCCCC1(N)N: 0.0
CC(C)NC(=O)[C@]1(F)[C@@H](C(F)F)NCCCCC1(N)N: 7.5

**C9H15NO3**

CC(=O)[C@]1([N+](=O)[O-])CCCC[C@@H]1C: 0.0
CC(=O)[C@]1([N+](=O)[O-])CCCC[C@H]1C: 0.4